# Bonds broken and formed (computed, isolated molecules, 298.15 K, bond dissociation enthalpies in kcal/mol, ±0.6 kcal/mol)

CS(=O)(=O)C1CCC(Cc2ccccc2)CC1 + S (hydrogen sulfide) -> SCc1ccccc1 + CS(=O)(=O)C1CCCCC1 (methylsulfonylcyclohexane)
Broken: C-C in CS(=O)(=O)C1CCC(Cc2ccccc2)CC1 77.9, S-H in S (hydrogen sulfide) 90.9
Formed: C-S in SCc1ccccc1 62.3, C-H in CS(=O)(=O)C1CCCCC1 (methylsulfonylcyclohexane) 99.4
ΔH = 168.8 - 161.7 = 7.1 kcal/mol

CSC1CCC(C(N)=O)CC1 + O (water) -> CSC1CCC(O)CC1 + NC=O (formamide)
Broken: C-C in CSC1CCC(C(N)=O)CC1 86.5, O-H in O (water) 118.6
Formed: C-O in CSC1CCC(O)CC1 96.0, C-H in NC=O (formamide) 93.8
ΔH = 205.1 - 189.8 = 15.3 kcal/mol